Reaction enthalpies from bond strengths (computed, isolated molecules, 298.15 K, bond dissociation enthalpies in kJ/mol, ±2 kJ/mol):

O=[N+]([O-])c1nc(F)cs1 + CCl -> CF + O=[N+]([O-])c1nc(Cl)cs1
Broken: F-C in O=[N+]([O-])c1nc(F)cs1 531.4, C-Cl in CCl 349.7
Formed: F-C in CF 461.5, C-Cl in O=[N+]([O-])c1nc(Cl)cs1 404.0
ΔH = 881.1 - 865.5 = 15.6 kJ/mol